**Computed tautomeric equilibria (gas phase, 298.15 K, ±1.7 kJ/mol)**

{"tautomer_a": "C=C(O)ONC=C(O)O", "tautomer_b": "CC(=O)ONCC(=O)O", "delta_h_a_to_b_kj_per_mol": -192, "delta_g_a_to_b_kj_per_mol": -197}
{"tautomer_a": "CC(=O)ONC=C(O)O", "tautomer_b": "CC(=O)ONCC(=O)O", "delta_h_a_to_b_kj_per_mol": -70, "delta_g_a_to_b_kj_per_mol": -74}
{"tautomer_a": "C=C(O)ONCC(=O)O", "tautomer_b": "CC(=O)ONCC(=O)O", "delta_h_a_to_b_kj_per_mol": -105, "delta_g_a_to_b_kj_per_mol": -107}
{"tautomer_a": "CC(C)NC=C(O)O", "tautomer_b": "CC(C)NCC(=O)O", "delta_h_a_to_b_kj_per_mol": -87, "delta_g_a_to_b_kj_per_mol": -84}
{"tautomer_a": "CCNC=C(O)O", "tautomer_b": "CCNCC(=O)O", "delta_h_a_to_b_kj_per_mol": -90, "delta_g_a_to_b_kj_per_mol": -88}
{"tautomer_a": "COC(=O)NC=C(O)O", "tautomer_b": "COC(=O)NCC(=O)O", "delta_h_a_to_b_kj_per_mol": -85, "delta_g_a_to_b_kj_per_mol": -90}
{"tautomer_a": "COC(O)=NC=C(O)O", "tautomer_b": "COC(=O)NCC(=O)O", "delta_h_a_to_b_kj_per_mol": -158, "delta_g_a_to_b_kj_per_mol": -161}
{"tautomer_a": "COC(O)=NCC(=O)O", "tautomer_b": "COC(=O)NCC(=O)O", "delta_h_a_to_b_kj_per_mol": -77, "delta_g_a_to_b_kj_per_mol": -80}